# Computed vibrations of C=C(C)[C@H](CC=O)CC(F)F, C8H12F2O (isolated molecules, harmonic)

Harmonic vibrations (cm^-1): 42, 56, 61, 72, 101, 135, 166, 205, 278, 294, 297, 405, 441, 484, 491, 553, 572, 601, 735, 750, 829, 891, 930, 963, 1002, 1014, 1034, 1062, 1077, 1099, 1121, 1140, 1162, 1213, 1236, 1276, 1312, 1342, 1367, 1373, 1405, 1421, 1423, 1447, 1460, 1470, 1485, 1498, 1506, 1700, 1782, 2922, 3032, 3036, 3049, 3057, 3093, 3102, 3110, 3117, 3132, 3142, 3232
Zero-point energy: 495.3 kJ/mol
Entropy at 298.15 K (vibrations below 60 cm^-1 counted as 60): 465.9 J/(mol K)
Rotational constants (GHz): 1.830, 0.575, 0.535